Geometry and vibrations (calculated, isolated molecules, Å, at the energy minimum)

N#CCCBr, C3H4BrN:

Vibrational wavenumbers, cm⁻¹: 87, 140, 242, 370, 470, 704, 761, 938, 988, 1062, 1172, 1246, 1312, 1355, 1481, 1495, 2299, 3078, 3114, 3127, 3184
Zero-point energy: 171.2 kJ/mol
Entropy at 298.15 K (vibrations below 60 cm^-1 counted as 60): 328.6 J/(mol K)
Rotational constants (GHz): 26.958, 1.038, 1.012

9
N#CCCBr
N 2.66 -0.31 0.27
C 1.56 -0.34 -0.09
C 0.16 -0.35 -0.51
C -0.69 0.43 0.48
Br -2.54 0.39 -0.08
H 0.08 0.10 -1.50
H -0.18 -1.38 -0.58
H -0.40 1.47 0.54
H -0.66 -0.02 1.47

C[C@H]1CCC[C@@H]1NC(=O)N[C@H]1CCCc2ccc3c(c21)CCO3, C19H26N2O2:

Vibrational wavenumbers, cm⁻¹: 10, 20, 38, 49, 56, 75, 88, 105, 114, 142, 167, 183, 204, 223, 235, 241, 268, 282, 326, 340, 359, 374, 386, 420, 439, 472, 490, 507, 515, 539, 565, 587, 614, 624, 662, 670, 707, 744, 758, 770, 773, 796, 821, 830, 860, 871, 881, 893, 912, 917, 947, 955, 960, 972, 981, 992, 1013, 1027, 1031, 1036, 1065, 1075, 1082, 1096, 1112, 1121, 1152, 1154, 1169, 1180, 1190, 1197, 1214, 1218, 1222, 1233, 1240, 1247, 1257, 1278, 1283, 1286, 1296, 1311, 1323, 1325, 1330, 1334, 1344, 1349, 1366, 1373, 1380, 1383, 1395, 1405, 1406, 1421, 1479, 1486, 1489, 1492, 1493, 1496, 1499, 1502, 1506, 1508, 1517, 1522, 1528, 1552, 1647, 1655, 1749, 2980, 3012, 3027, 3032, 3033, 3033, 3039, 3044, 3047, 3066, 3070, 3077, 3080, 3087, 3093, 3097, 3103, 3107, 3108, 3111, 3118, 3138, 3169, 3211, 3602, 3612
Zero-point energy: 1123.6 kJ/mol
Entropy at 298.15 K (vibrations below 60 cm^-1 counted as 60): 634.0 J/(mol K)
Rotational constants (GHz): 0.451, 0.140, 0.115

49
C[C@H]1CCC[C@@H]1NC(=O)N[C@H]1CCCc2ccc3c(c21)CCO3
C -3.66 2.10 0.46
C -3.11 2.48 -0.90
C -3.43 3.91 -1.34
C -2.42 4.21 -2.47
C -1.31 3.14 -2.35
C -1.59 2.46 -1.01
N -0.97 1.15 -0.91
C -0.56 0.66 0.31
O -0.47 1.35 1.31
N -0.26 -0.68 0.30
C 0.45 -1.27 1.44
C -0.47 -2.18 2.24
C -0.69 -3.50 1.50
C 0.63 -4.26 1.40
C 1.75 -3.39 0.88
C 2.91 -4.00 0.38
C 4.00 -3.26 -0.09
C 3.89 -1.88 -0.03
C 2.76 -1.25 0.45
C 1.68 -1.99 0.93
C 3.00 0.23 0.42
C 4.26 0.30 -0.46
O 4.87 -1.01 -0.42
H -3.37 1.08 0.73
H -3.26 2.76 1.23
H -4.74 2.16 0.48
H -3.50 1.79 -1.66
H -4.46 4.04 -1.65
H -3.26 4.58 -0.49
H -2.90 4.16 -3.45
H -2.01 5.22 -2.37
H -0.31 3.55 -2.40
H -1.41 2.40 -3.14
H -1.17 3.05 -0.19
H -1.27 0.47 -1.59
H -0.06 -1.09 -0.60
H 0.76 -0.43 2.06
H -0.00 -2.39 3.21
H -1.40 -1.66 2.42
H -1.08 -3.29 0.50
H -1.44 -4.11 2.01
H 0.52 -5.13 0.76
H 0.89 -4.63 2.40
H 2.96 -5.08 0.35
H 4.88 -3.74 -0.47
H 3.19 0.61 1.43
H 2.18 0.81 0.00
H 3.99 0.51 -1.50
H 5.00 1.01 -0.13

C[C@H]1CCC[C@@H]1NC(=O)N[C@@H]1CCCc2ccc3c(c21)CCO3, C19H26N2O2:

Vibrational wavenumbers, cm⁻¹: 11, 19, 34, 44, 56, 73, 86, 114, 116, 149, 166, 181, 202, 208, 226, 243, 262, 289, 334, 357, 374, 389, 397, 419, 456, 469, 497, 510, 517, 542, 560, 592, 609, 625, 652, 678, 702, 747, 751, 769, 773, 796, 824, 848, 858, 871, 884, 894, 913, 917, 944, 955, 960, 975, 984, 990, 1013, 1024, 1028, 1038, 1061, 1073, 1083, 1092, 1113, 1121, 1151, 1154, 1169, 1181, 1189, 1199, 1216, 1217, 1219, 1232, 1242, 1249, 1256, 1277, 1286, 1286, 1296, 1311, 1317, 1325, 1331, 1333, 1346, 1352, 1364, 1373, 1381, 1387, 1394, 1403, 1404, 1414, 1478, 1485, 1489, 1492, 1493, 1499, 1501, 1502, 1506, 1508, 1515, 1523, 1528, 1548, 1646, 1654, 1751, 2982, 3011, 3024, 3029, 3032, 3034, 3035, 3038, 3047, 3068, 3072, 3074, 3086, 3087, 3094, 3097, 3102, 3108, 3110, 3111, 3123, 3138, 3170, 3210, 3592, 3607
Zero-point energy: 1123.9 kJ/mol
Entropy at 298.15 K (vibrations below 60 cm^-1 counted as 60): 632.6 J/(mol K)
Rotational constants (GHz): 0.434, 0.146, 0.119

49
C[C@H]1CCC[C@@H]1NC(=O)N[C@@H]1CCCc2ccc3c(c21)CCO3
C -0.53 2.00 3.61
C 0.96 1.76 3.50
C 1.66 1.47 4.82
C 2.99 0.78 4.45
C 2.82 0.32 2.98
C 1.34 0.52 2.68
N 1.00 0.67 1.27
C 0.88 -0.46 0.49
O 0.83 -1.59 0.96
N 0.81 -0.20 -0.86
C 0.38 -1.25 -1.78
C 1.46 -1.56 -2.81
C 1.50 -0.50 -3.90
C 0.20 -0.53 -4.68
C -1.01 -0.47 -3.78
C -2.24 -0.06 -4.30
C -3.40 0.00 -3.53
C -3.29 -0.37 -2.20
C -2.08 -0.78 -1.65
C -0.93 -0.84 -2.43
C -2.31 -1.02 -0.18
C -3.84 -1.07 -0.13
O -4.31 -0.36 -1.30
H -0.98 2.13 2.62
H -0.74 2.89 4.20
H -1.01 1.15 4.09
H 1.44 2.63 3.02
H 1.04 0.79 5.40
H 1.81 2.37 5.42
H 3.19 -0.07 5.11
H 3.83 1.46 4.54
H 3.13 -0.71 2.80
H 3.41 0.96 2.31
H 0.77 -0.33 3.04
H 1.39 1.48 0.82
H 0.53 0.74 -1.11
H 0.21 -2.13 -1.16
H 1.25 -2.53 -3.26
H 2.41 -1.64 -2.29
H 1.64 0.49 -3.45
H 2.35 -0.67 -4.57
H 0.15 0.29 -5.40
H 0.16 -1.46 -5.26
H -2.29 0.23 -5.34
H -4.35 0.32 -3.94
H -1.92 -0.19 0.41
H -1.84 -1.93 0.20
H -4.19 -2.10 -0.21
H -4.28 -0.60 0.74

C=Cc1csc(C(C)=O)n1, C7H7NOS:

Vibrational wavenumbers, cm⁻¹: 58, 102, 117, 122, 149, 225, 262, 332, 430, 467, 469, 577, 602, 608, 635, 739, 747, 797, 882, 946, 947, 962, 1011, 1045, 1055, 1084, 1160, 1310, 1320, 1357, 1403, 1423, 1467, 1475, 1503, 1531, 1683, 1750, 3057, 3130, 3160, 3173, 3176, 3248, 3259
Zero-point energy: 328.7 kJ/mol
Entropy at 298.15 K (vibrations below 60 cm^-1 counted as 60): 412.5 J/(mol K)
Rotational constants (GHz): 1.979, 0.863, 0.603

17
C=Cc1csc(C(C)=O)n1
C 1.73 2.28 -0.74
C 0.54 2.44 -0.17
C -0.34 1.33 0.20
C -1.57 1.47 0.79
S -2.29 -0.05 1.07
C -0.89 -0.79 0.39
C -0.80 -2.27 0.30
C 0.46 -2.84 -0.30
O -1.72 -2.95 0.71
N 0.04 0.03 -0.02
H 2.34 3.13 -1.00
H 2.11 1.29 -0.95
H 0.16 3.43 0.04
H -2.07 2.38 1.05
H 0.58 -2.45 -1.31
H 1.32 -2.50 0.27
H 0.39 -3.92 -0.30